Conformers of CN(C)COC(=O)OC[N+](=O)[O-], computed (isolated molecules, atoms numbered as in the SMILES, hydrogens last, ±0.4 kJ/mol)

{"conformer": "1", "shape": "C1-N2-C4-O5 -69°; N2-C4-O5-C6 97°; C4-O5-C6-O7 7°; O5-C6-O8-C9 174°; C6-O8-C9-N10 -77°", "relative_energy_kj_per_mol": 0.0}
{"conformer": "2", "shape": "C1-N2-C4-O5 -65°; N2-C4-O5-C6 -176°; C4-O5-C6-O7 -1°; O5-C6-O8-C9 -174°; C6-O8-C9-N10 79°", "relative_energy_kj_per_mol": 4.0}
{"conformer": "3", "shape": "C1-N2-C4-O5 -66°; N2-C4-O5-C6 179°; C4-O5-C6-O7 -2°; O5-C6-O8-C9 -175°; C6-O8-C9-N10 78°", "relative_energy_kj_per_mol": 4.0}
{"conformer": "4", "shape": "C1-N2-C4-O5 -67°; N2-C4-O5-C6 145°; C4-O5-C6-O7 3°; O5-C6-O8-C9 173°; C6-O8-C9-N10 -78°", "relative_energy_kj_per_mol": 4.8}
{"conformer": "5", "shape": "C1-N2-C4-O5 -64°; N2-C4-O5-C6 -152°; C4-O5-C6-O7 -6°; O5-C6-O8-C9 -2°; C6-O8-C9-N10 -70°", "relative_energy_kj_per_mol": 14.4}